## Conformers, computed (isolated molecules, atoms numbered as in the SMILES, hydrogens last, machine-learned potential, ±0.4 kJ/mol)

### CCC1=CC(=O)OC1=O

conformer  shape             ΔE (kJ/mol)
1          C1-C2-C3-C4 0°    0.0
2          C1-C2-C3-C4 108°  1.4

### N#CCC1=CC(=O)OC1=O

conformer  shape             ΔE (kJ/mol)
1          C2-C3-C4-C5 0°    0.0
2          C2-C3-C4-C5 103°  9.6